Calculated positions (Å), relaxed molecules. Atoms in the order of the SMILES, hydrogens last

## C=C[C@H](O/C=C\CC(C)=O)c1ccccc1

C3 [C@H]: H20, O4, C11 anticlockwise seen from C2
C5=C6 Z: O4 and C7 on the same side

32
C=C[C@H](O/C=C\CC(C)=O)c1ccccc1
C -2.653 -1.347 -1.666
C -2.413 -0.975 -0.412
C -1.097 -1.115 0.297
O -0.849 0.162 0.902
C 0.158 0.163 1.821
C 0.405 1.230 2.582
C -0.375 2.509 2.511
C 0.372 3.549 1.691
C 0.404 3.327 0.202
O 0.915 4.497 2.215
C 0.044 -1.540 -0.592
C 0.646 -0.621 -1.450
C 1.682 -1.018 -2.285
C 2.120 -2.340 -2.276
C 1.520 -3.260 -1.425
C 0.488 -2.859 -0.583
H -3.636 -1.230 -2.096
H -1.880 -1.779 -2.288
H -3.201 -0.542 0.193
H -1.211 -1.854 1.099
H 0.748 -0.744 1.885
H 1.236 1.168 3.269
H -0.528 2.923 3.505
H -1.342 2.315 2.043
H 0.744 2.315 -0.016
H -0.608 3.418 -0.196
H 1.055 4.057 -0.271
H 0.297 0.403 -1.458
H 2.148 -0.300 -2.945
H 2.927 -2.648 -2.926
H 1.858 -4.287 -1.412
H 0.023 -3.575 0.083

## O=[N+]([O-])c1ccc(CO[SiH2]C(F)F)cc1

24
O=[N+]([O-])c1ccc(CO[SiH2]C(F)F)cc1
O -3.296 2.194 -3.714
N -2.146 2.430 -3.374
O -1.455 3.331 -3.828
C -1.551 1.570 -2.345
C -2.321 0.556 -1.794
C -1.751 -0.247 -0.819
C -0.434 -0.041 -0.406
C 0.139 -0.947 0.650
O 1.465 -0.566 0.970
Si 2.460 -1.472 1.893
C 1.871 -1.427 3.706
F 0.583 -1.908 3.772
F 2.651 -2.262 4.460
C 0.315 0.983 -0.976
C -0.244 1.799 -1.954
H -3.337 0.412 -2.128
H -2.336 -1.043 -0.375
H -0.487 -0.905 1.545
H 0.124 -1.978 0.286
H 3.796 -0.871 1.812
H 2.438 -2.889 1.488
H 1.869 -0.453 4.196
H 1.331 1.139 -0.651
H 0.316 2.600 -2.409

## C=CC/C=C\[C@H]1C[C@H]1C

C4=C5 Z: C3 and C6 on the same side

23
C=CC/C=C\[C@H]1C[C@H]1C
C -2.440 1.569 1.367
C -2.107 0.519 2.114
C -0.738 -0.107 2.186
C 0.349 0.670 1.504
C 0.700 0.541 0.220
C 0.057 -0.363 -0.749
C 0.091 -0.018 -2.223
C 0.878 -1.187 -1.722
C 2.382 -1.151 -1.709
H -1.713 2.070 0.743
H -3.452 1.948 1.365
H -2.868 0.042 2.721
H -0.478 -0.239 3.239
H -0.800 -1.117 1.773
H 0.869 1.406 2.105
H 1.506 1.162 -0.154
H -0.857 -0.830 -0.410
H 0.650 0.867 -2.496
H -0.802 -0.191 -2.804
H 0.454 -2.159 -1.939
H 2.785 -1.790 -0.923
H 2.756 -0.143 -1.544
H 2.777 -1.497 -2.664